## Computed deprotonation enthalpies (gas phase, 298.15 K, ±2 kJ/mol)

### FCCCCCS

{"ion_formed": "FCCCCC[S-]", "atom": "S", "deprotonation_enthalpy_kj_per_mol": 1465.8}

### N#CCCCCCC1CC1

{"ion_formed": "N#C[CH-]CCCCC1CC1", "atom": "C", "deprotonation_enthalpy_kj_per_mol": 1560.0}

### N#CCCCCCCN

{"ion_formed": "N#C[CH-]CCCCCN", "atom": "C", "deprotonation_enthalpy_kj_per_mol": 1565.0}
{"ion_formed": "N#CCCCCCC[NH-]", "atom": "N", "deprotonation_enthalpy_kj_per_mol": 1611.2}

### NC(=O)CCCCCC(F)(F)F

{"ion_formed": "[NH-]C(=O)CCCCCC(F)(F)F", "atom": "N", "deprotonation_enthalpy_kj_per_mol": 1478.8}
{"ion_formed": "NC(=O)[CH-]CCCCC(F)(F)F", "atom": "C", "deprotonation_enthalpy_kj_per_mol": 1528.4}

### NC(=O)CCCCCCc1ccccc1

{"ion_formed": "[NH-]C(=O)CCCCCCc1ccccc1", "atom": "N", "deprotonation_enthalpy_kj_per_mol": 1501.1}
{"ion_formed": "NC(=O)[CH-]CCCCCc1ccccc1", "atom": "C", "deprotonation_enthalpy_kj_per_mol": 1564.6}

### NC(=O)CCCCCCl

{"ion_formed": "[NH-]C(=O)CCCCCCl", "atom": "N", "deprotonation_enthalpy_kj_per_mol": 1486.2}
{"ion_formed": "NC(=O)[CH-]CCCCCl", "atom": "C", "deprotonation_enthalpy_kj_per_mol": 1547.3}